Bonds broken and formed, computed (gas phase, 298.15 K, bond dissociation enthalpies in kJ/mol, ±2 kJ/mol):

CSCC#CCCO + water (O) → OCO + CC#CCSC: ΔH 25 kJ/mol
  broken: C-C in CSCC#CCCO 321, O-H in water (O) 496
  formed: C-O in OCO 413, C-H in CC#CCSC 379

CNc1c[nH]nn1 + hydrogen bromide (Br) → bromomethane (CBr) + Nc1c[nH]nn1: ΔH -6 kJ/mol
  broken: C-N in CNc1c[nH]nn1 299, Br-H in hydrogen bromide (Br) 365
  formed: C-Br in bromomethane (CBr) 294, N-H in Nc1c[nH]nn1 376

C#Cc1cnc(N)nc1 + methane (C) → methylamine (CN) + C#Cc1cncnc1: ΔH 99 kJ/mol
  broken: N-C in C#Cc1cnc(N)nc1 471, C-H in methane (C) 438
  formed: N-C in methylamine (CN) 352, C-H in C#Cc1cncnc1 458

COC(=O)C(C)N=[N+]=[N-] + hydrogen bromide (Br) → bromomethane (CBr) + CC(N=[N+]=[N-])C(=O)O: ΔH -18 kJ/mol
  broken: C-O in COC(=O)C(C)N=[N+]=[N-] 373, Br-H in hydrogen bromide (Br) 365
  formed: C-Br in bromomethane (CBr) 294, O-H in CC(N=[N+]=[N-])C(=O)O 462

CC(C)(C#N)CS + methane (C) → CCS + CC(C)C#N: ΔH 20 kJ/mol
  broken: C-C in CC(C)(C#N)CS 307, C-H in methane (C) 438
  formed: C-C in CCS 350, C-H in CC(C)C#N 375

CC(C)(CO)C(N)=O + chlorine (ClCl) → CC(Cl)(CO)C(N)=O + chloromethane (CCl): ΔH -94 kJ/mol
  broken: C-C in CC(C)(CO)C(N)=O 348, Cl-Cl in chlorine (ClCl) 242
  formed: C-Cl in CC(Cl)(CO)C(N)=O 334, C-Cl in chloromethane (CCl) 350

COCC(N)CCN + methane (C) → ethane (CC) + NCCC(N)CO: ΔH -35 kJ/mol
  broken: C-O in COCC(N)CCN 349, C-H in methane (C) 438
  formed: C-C in ethane (CC) 377, O-H in NCCC(N)CO 445